# Geometry and vibrations, calculated (gas phase, Å, at the energy minimum)

## CC(=O)O[C@H](Cc1ccc(F)cc1)c1ccco1, C14H13FO3

31
CC(=O)O[C@H](Cc1ccc(F)cc1)c1ccco1 C14H13FO3
O -0.683 -1.718 -1.438
C -2.736 -2.095 -0.645
H 0.609 3.829 -3.770
H 1.252 2.218 -4.162
H 1.849 1.066 -0.373
H 1.601 -0.618 -0.852
H 0.871 -2.283 0.817
C 1.198 0.200 -0.256
F 0.683 -1.183 5.160
C -1.116 -0.572 -0.839
C 0.819 -0.857 3.863
C 1.146 0.798 2.182
C 0.914 -1.513 1.575
H -0.480 2.498 -4.245
C 0.427 2.763 -3.707
H -2.937 -0.011 0.198
C 0.303 2.363 -2.268
C 1.105 -0.185 1.193
C -2.363 -0.749 -0.335
C 1.005 0.471 3.526
O 0.482 3.087 -1.322
H -0.615 1.361 -0.198
H 1.040 1.222 4.300
H 0.624 -2.885 3.222
H -3.658 -2.594 -0.406
C -1.685 -2.628 -1.312
O -0.039 1.064 -2.160
H 1.291 1.832 1.897
C -0.178 0.572 -0.808
C 0.771 -1.860 2.914
H -1.499 -3.592 -1.749

Frequencies (harmonic, cm-1): 24, 35, 42, 49, 58, 68, 84, 110, 151, 188, 248, 282, 322, 327, 354, 422, 428, 462, 476, 528, 557, 609, 611, 635, 646, 698, 726, 737, 754, 786, 828, 832, 847, 862, 883, 899, 929, 944, 960, 969, 980, 1000, 1033, 1036, 1055, 1072, 1075, 1101, 1116, 1176, 1178, 1189, 1234, 1246, 1264, 1281, 1288, 1320, 1324, 1336, 1374, 1378, 1413, 1426, 1451, 1480, 1487, 1495, 1548, 1553, 1644, 1651, 1660, 1792, 3066, 3066, 3098, 3123, 3142, 3178, 3181, 3184, 3215, 3216, 3259, 3269, 3291
Zero-point energy: 152.0 kcal/mol
Entropy at 298.15 K (vibrations below 60 cm^-1 counted as 60): 549.9 J/(mol K)
Rotational constants (GHz): 0.595, 0.275, 0.206

## CC(=O)O[C@H](Cc1ccc(N)cc1)C(C)(C)C, C14H21NO2

38
CC(=O)O[C@H](Cc1ccc(N)cc1)C(C)(C)C C14H21NO2
H 2.758 1.910 1.162
C -0.912 -1.376 0.048
C 0.427 0.589 0.828
H 1.066 1.583 -3.511
H 1.976 0.308 3.018
C -1.833 -1.190 -0.980
H -0.225 3.369 2.808
C -0.494 2.561 2.126
H -1.651 0.235 1.240
H 1.614 3.062 0.468
H 1.464 1.746 3.900
H -2.682 -1.941 -2.803
O 0.104 1.239 -0.421
H -0.546 -0.845 2.085
H 2.159 3.260 2.134
H 1.333 0.003 0.669
N -1.297 -4.194 -3.068
H -0.551 1.034 -3.024
C 0.325 1.606 -2.720
H 0.408 -4.318 -1.037
H -0.466 -4.734 -3.249
H -2.466 -0.311 -0.971
H -0.847 3.005 1.196
C -0.111 -2.516 0.003
C -0.222 -3.437 -1.028
C -1.142 -3.239 -2.058
H 0.007 2.626 -2.519
O 1.904 0.327 -1.440
H 0.618 -2.688 0.786
C -1.952 -2.104 -2.019
C 0.894 0.979 -1.482
C 1.884 2.525 1.376
C 1.141 0.992 3.182
H -1.679 -3.827 -3.923
H 0.323 0.433 3.635
C 0.721 1.669 1.878
H -1.316 2.008 2.578
C -0.737 -0.349 1.133

Frequencies (harmonic, cm-1): 21, 29, 45, 51, 55, 71, 93, 150, 175, 188, 228, 256, 267, 268, 284, 298, 309, 325, 355, 382, 396, 402, 417, 465, 491, 512, 541, 560, 603, 641, 642, 653, 736, 771, 806, 828, 839, 854, 861, 930, 951, 954, 955, 962, 968, 970, 1014, 1034, 1036, 1051, 1064, 1068, 1092, 1110, 1144, 1199, 1205, 1238, 1252, 1262, 1279, 1298, 1304, 1332, 1343, 1357, 1379, 1399, 1401, 1403, 1409, 1432, 1472, 1480, 1484, 1486, 1488, 1494, 1496, 1512, 1516, 1529, 1560, 1635, 1658, 1676, 1797, 3028, 3031, 3035, 3054, 3061, 3079, 3101, 3102, 3108, 3110, 3115, 3117, 3120, 3138, 3163, 3164, 3178, 3180, 3182, 3563, 3665
Zero-point energy: 206.2 kcal/mol
Entropy at 298.15 K (vibrations below 60 cm^-1 counted as 60): 577.8 J/(mol K)
Rotational constants (GHz): 0.836, 0.287, 0.253

## CC(=O)O[C@H](Cc1ccccc1)CC(C)C, C14H20O2

36
CC(=O)O[C@H](Cc1ccccc1)CC(C)C C14H20O2
H 0.290 3.037 -0.587
C -1.556 2.668 2.780
H 1.585 -1.177 3.337
C -1.144 1.891 0.524
H -0.673 -3.746 -2.600
H -0.155 -0.814 3.240
H -1.398 -1.683 -1.529
C -0.234 2.934 0.356
H -0.557 -0.651 -2.678
C 0.890 -0.645 1.404
H -1.420 1.390 -1.540
C 0.687 -1.290 2.741
H 0.161 -2.829 -3.856
H -2.305 0.359 -0.419
C -1.362 0.887 -0.573
O 1.883 -0.058 1.059
H 0.718 0.375 -0.770
C 0.015 3.834 1.384
C 0.667 -2.210 -1.847
C -0.647 3.704 2.601
H 2.765 -2.336 -2.354
H 1.903 -1.037 -3.177
H 0.726 4.635 1.237
H -2.506 0.959 1.890
C -0.235 -0.136 -0.641
C 1.998 -1.572 -2.228
O -0.203 -0.814 0.633
H 1.034 -4.050 -2.933
C -1.800 1.768 1.747
C 0.273 -3.273 -2.865
H -0.455 4.404 3.401
H 2.349 -0.872 -1.471
H 0.448 -2.344 2.612
C -0.449 -1.175 -1.723
H -2.077 2.561 3.721
H 0.783 -2.696 -0.873

Frequencies (harmonic, cm-1): 19, 22, 39, 42, 54, 65, 85, 122, 146, 206, 235, 242, 251, 259, 320, 351, 401, 407, 410, 440, 454, 493, 547, 596, 621, 629, 640, 710, 765, 810, 824, 857, 857, 876, 925, 935, 957, 976, 978, 986, 1000, 1004, 1020, 1043, 1050, 1063, 1070, 1096, 1109, 1157, 1173, 1175, 1199, 1205, 1220, 1234, 1273, 1286, 1297, 1331, 1344, 1362, 1373, 1384, 1387, 1408, 1412, 1421, 1426, 1473, 1478, 1484, 1487, 1490, 1496, 1502, 1512, 1524, 1534, 1633, 1655, 1797, 3015, 3023, 3025, 3032, 3041, 3062, 3063, 3088, 3096, 3101, 3110, 3113, 3123, 3138, 3168, 3172, 3181, 3186, 3194, 3207
Zero-point energy: 196.3 kcal/mol
Entropy at 298.15 K (vibrations below 60 cm^-1 counted as 60): 557.5 J/(mol K)
Rotational constants (GHz): 0.966, 0.304, 0.279

## CC(=O)O[C@H](Cc1ccccc1)c1cccs1, C14H14O2S

31
CC(=O)O[C@H](Cc1ccccc1)c1cccs1 C14H14O2S
C 0.070 1.495 -0.051
C 3.004 0.847 3.510
C -0.175 -1.456 -0.731
C -0.418 -1.130 -2.064
H 0.055 4.025 -2.496
C -1.523 -1.649 -2.730
H 3.847 1.007 2.843
C 0.539 0.375 0.812
C -1.063 -2.308 -0.073
C -0.147 3.273 -1.752
H -0.881 -2.564 0.964
H -0.266 0.092 1.490
C 0.982 -0.857 0.018
O 1.193 -0.698 3.154
H 1.388 -1.581 0.724
H -1.698 -1.389 -3.765
C -1.346 2.948 -1.186
S 1.136 2.342 -1.104
H -2.847 -3.488 -0.213
C -2.170 -2.827 -0.735
H 2.691 1.819 3.889
C 1.860 0.227 2.767
H -2.278 3.423 -1.448
H 3.285 0.207 4.339
C -2.402 -2.498 -2.067
O 1.650 0.862 1.596
H -2.043 1.507 0.351
C -1.218 1.924 -0.208
H -3.261 -2.903 -2.584
H 1.776 -0.561 -0.670
H 0.259 -0.461 -2.580

Frequencies (harmonic, cm-1): 26, 28, 41, 49, 61, 67, 82, 125, 147, 225, 243, 284, 305, 359, 398, 411, 476, 510, 545, 582, 598, 616, 626, 630, 652, 703, 712, 713, 763, 766, 838, 845, 861, 869, 916, 921, 944, 954, 989, 997, 1005, 1019, 1050, 1052, 1059, 1067, 1073, 1100, 1105, 1168, 1177, 1200, 1227, 1236, 1267, 1280, 1319, 1331, 1349, 1366, 1376, 1404, 1414, 1481, 1484, 1488, 1489, 1493, 1534, 1586, 1633, 1654, 1794, 3053, 3066, 3085, 3113, 3143, 3168, 3171, 3181, 3185, 3195, 3206, 3210, 3226, 3253
Zero-point energy: 155.0 kcal/mol
Entropy at 298.15 K (vibrations below 60 cm^-1 counted as 60): 542.7 J/(mol K)
Rotational constants (GHz): 0.516, 0.357, 0.238

## CC(=O)O[C@H](Cc1ccco1)C(C)(C)C, C12H18O3

33
CC(=O)O[C@H](Cc1ccco1)C(C)(C)C C12H18O3
H 0.996 0.829 -2.693
H 1.353 2.552 -2.552
H -2.264 -2.202 1.399
H -1.108 2.863 -2.242
C -0.864 0.449 1.054
C 0.787 -1.673 -0.821
H -1.857 0.441 0.607
C 0.191 0.504 -0.049
C -0.712 -0.767 1.890
C -0.688 -2.751 2.921
H 1.142 -2.169 4.059
H 1.039 -3.605 -1.662
H -0.781 1.335 1.684
H -0.929 -3.748 3.242
C 0.189 1.774 -0.908
C -1.384 -1.944 1.961
H 1.180 0.377 0.391
H 2.227 1.385 -1.554
H 1.508 2.803 0.482
O -0.059 -0.625 -0.910
O 1.774 -1.695 -0.133
C 0.352 -1.999 3.353
C -1.170 2.013 -1.563
O 0.352 -0.785 2.740
C 0.558 2.969 -0.028
C 1.256 1.621 -1.992
H -0.204 3.174 0.723
C 0.323 -2.793 -1.703
H -0.651 -3.137 -1.362
H -1.485 1.142 -2.137
H -1.939 2.237 -0.824
H 0.659 3.862 -0.646
H 0.211 -2.437 -2.726

Frequencies (harmonic, cm-1): 30, 36, 50, 51, 64, 77, 94, 171, 183, 231, 255, 263, 280, 293, 304, 325, 356, 385, 395, 482, 509, 538, 601, 610, 635, 670, 726, 747, 805, 816, 854, 874, 900, 932, 944, 954, 955, 964, 969, 1013, 1026, 1040, 1054, 1066, 1068, 1096, 1115, 1177, 1201, 1244, 1248, 1262, 1277, 1295, 1301, 1335, 1381, 1400, 1402, 1405, 1411, 1427, 1433, 1469, 1478, 1487, 1488, 1494, 1497, 1513, 1516, 1529, 1552, 1645, 1802, 3030, 3031, 3035, 3063, 3066, 3090, 3104, 3104, 3109, 3114, 3118, 3121, 3126, 3138, 3180, 3254, 3266, 3294
Zero-point energy: 176.9 kcal/mol
Entropy at 298.15 K (vibrations below 60 cm^-1 counted as 60): 540.5 J/(mol K)
Rotational constants (GHz): 0.896, 0.454, 0.369

## CC(=O)O[C@H](Cc1cccs1)C1CCC1, C12H16O2S

31
CC(=O)O[C@H](Cc1cccs1)C1CCC1 C12H16O2S
H 1.353 0.052 -1.051
C -1.252 1.658 -3.720
C 2.910 -1.408 0.514
H -1.403 2.577 -4.265
H -1.995 -0.830 3.825
C 1.463 -1.780 0.119
C -1.488 1.509 -2.326
C -0.173 0.271 0.397
H 1.319 -2.407 -0.758
H -0.175 1.361 0.372
H -1.837 2.302 -1.679
O -0.397 -0.143 1.762
H 3.043 0.858 0.567
H 2.138 0.103 1.898
H -0.581 0.325 -5.337
H -1.299 -1.349 -0.440
H 0.918 -2.202 0.963
S -0.702 -0.766 -3.157
C -1.233 0.625 2.484
C -1.396 0.078 3.872
H -0.429 -0.182 4.293
H -1.900 0.813 4.490
C -0.820 0.501 -4.303
H 3.568 -1.405 -0.354
O -1.781 1.609 2.057
H -2.261 0.068 -0.023
C 1.171 -0.267 -0.024
C -1.233 0.244 -1.871
C -1.320 -0.258 -0.464
H 3.377 -1.978 1.313
C 2.413 0.017 0.848

Frequencies (harmonic, cm-1): 28, 35, 52, 63, 69, 86, 86, 125, 154, 203, 256, 272, 294, 326, 428, 453, 522, 559, 579, 601, 610, 635, 662, 704, 738, 761, 770, 789, 846, 869, 888, 916, 918, 939, 943, 958, 976, 1001, 1038, 1047, 1061, 1072, 1078, 1100, 1140, 1162, 1167, 1205, 1232, 1255, 1262, 1265, 1276, 1281, 1287, 1300, 1325, 1364, 1388, 1394, 1411, 1415, 1478, 1481, 1483, 1488, 1489, 1490, 1518, 1576, 1792, 3051, 3063, 3064, 3066, 3069, 3072, 3081, 3106, 3116, 3124, 3137, 3140, 3180, 3205, 3223, 3256
Zero-point energy: 162.1 kcal/mol
Entropy at 298.15 K (vibrations below 60 cm^-1 counted as 60): 529.7 J/(mol K)
Rotational constants (GHz): 0.747, 0.359, 0.273